Calculated bond dissociation enthalpy by substituent (isolated molecules, 298.15 K, machine-learned potential, ±3 kJ/mol)

substituent: molecule | product | bond dissociation enthalpy (kJ/mol)
4-pyridyl: FC(F)(F)Oc1ccc(-c2ccncc2)cc1 | FC(F)(F)Oc1c[c]c(-c2ccncc2)cc1 + [H] | 472
ethynyl: C#Cc1ccc(OC(F)(F)F)cc1 | C#Cc1[c]cc(OC(F)(F)F)cc1 + [H] | 478
H: trifluoromethoxybenzene, FC(F)(F)Oc1ccccc1 | FC(F)(F)Oc1c[c]ccc1 + [H] | 473
2-hydroxyethyl: OCCc1ccc(OC(F)(F)F)cc1 | OCCc1[c]cc(OC(F)(F)F)cc1 + [H] | 473
methoxymethyl: COCc1ccc(OC(F)(F)F)cc1 | COCc1[c]cc(OC(F)(F)F)cc1 + [H] | 473
phenoxy: FC(F)(F)Oc1ccc(Oc2ccccc2)cc1 | FC(F)(F)Oc1c[c]c(Oc2ccccc2)cc1 + [H] | 477
2-thienyl: FC(F)(F)Oc1ccc(-c2cccs2)cc1 | FC(F)(F)Oc1c[c]c(-c2cccs2)cc1 + [H] | 474

acetamido: CC(=O)NC(NC(=O)c1ccccc1)C(N)=O | CC(=O)NC(NC(=O)c1c[c]ccc1)C(N)=O + [H] | 472
amino: NC(=O)C(N)NC(=O)c1ccccc1 | NC(=O)C(N)NC(=O)c1c[c]ccc1 + [H] | 472
fluoro: NC(=O)C(F)NC(=O)c1ccccc1 | NC(=O)C(F)NC(=O)c1c[c]ccc1 + [H] | 473
aminomethyl: NCC(NC(=O)c1ccccc1)C(N)=O | NCC(NC(=O)c1c[c]ccc1)C(N)=O + [H] | 472
methoxy: COC(NC(=O)c1ccccc1)C(N)=O | COC(NC(=O)c1c[c]ccc1)C(N)=O + [H] | 472
hydroxymethyl: NC(=O)C(CO)NC(=O)c1ccccc1 | NC(=O)C(CO)NC(=O)c1c[c]ccc1 + [H] | 472
formyl: NC(=O)C(C=O)NC(=O)c1ccccc1 | NC(=O)C(C=O)NC(=O)c1c[c]ccc1 + [H] | 472
ethyl: CCC(NC(=O)c1ccccc1)C(N)=O | CCC(NC(=O)c1c[c]ccc1)C(N)=O + [H] | 472